**Vibrations, calculated (isolated molecules, harmonic)**

**O=P(O)(O)Oc1cccc(Cl)c1, C6H6ClO4P**

Vibrational wavenumbers, cm⁻¹: 17, 48, 101, 165, 185, 211, 221, 246, 296, 357, 408, 418, 426, 448, 476, 516, 554, 617, 693, 701, 795, 815, 889, 910, 919, 959, 994, 997, 1019, 1054, 1062, 1096, 1114, 1181, 1247, 1288, 1329, 1341, 1466, 1511, 1632, 1640, 3200, 3220, 3226, 3226, 3855, 3858
Zero-point energy: 75.7 kcal/mol
Entropy at 298.15 K (vibrations below 60 cm^-1 counted as 60): 448.5 J/(mol K)
Rotational constants (GHz): 1.708, 0.365, 0.325

**O=C(OC(F)(F)F)C(=O)C1CC1, C6H5F3O3**

Vibrational wavenumbers, cm⁻¹: 26, 42, 76, 108, 110, 211, 249, 258, 299, 381, 422, 510, 511, 581, 635, 648, 730, 800, 807, 838, 853, 883, 912, 927, 1051, 1082, 1101, 1120, 1135, 1206, 1219, 1221, 1269, 1282, 1307, 1433, 1466, 1503, 1771, 1831, 3154, 3156, 3231, 3249, 3262
Zero-point energy: 69.9 kcal/mol
Entropy at 298.15 K (vibrations below 60 cm^-1 counted as 60): 440.0 J/(mol K)
Rotational constants (GHz): 2.556, 0.455, 0.428